Computed conformers (isolated molecules, atoms numbered as in the SMILES, hydrogens last, from a machine-learned potential, ±0.1 kcal/mol):

**C[C@]1(S(C)(=O)=O)[C@@H](Cc2ccnnc2)C[C@@H]1F**

conformer: shape, ΔE (kcal/mol)
1: C1-C2-S3-C4 53°; C2-C7-C8-C9 176°; C7-C8-C9-C10 78°, 0.00
2: C1-C2-S3-C4 61°; C2-C7-C8-C9 -84°; C7-C8-C9-C10 114°, 0.61
3: C1-C2-S3-C4 58°; C2-C7-C8-C9 177°; C7-C8-C9-C10 -96°, 0.98
4: C1-C2-S3-C4 58°; C2-C7-C8-C9 178°; C7-C8-C9-C10 82°, 1.15
5: C1-C2-S3-C4 58°; C2-C7-C8-C9 -80°; C7-C8-C9-C10 -67°, 1.60

**CN(C)[C@]1(C#CC=O)C[C@H](CN)[C@H](Cl)C1**

1: C1-N2-C4-C5 66°; C9-C10-C11-N12 178°; C10-C11-N12-H28 168°, 0.00
2: C1-N2-C4-C5 63°; C9-C10-C11-N12 58°; C10-C11-N12-H28 68°, 0.82
3: C1-N2-C4-C5 65°; C9-C10-C11-N12 67°; C10-C11-N12-H28 55°, 1.05
4: C1-N2-C4-C5 -63°; C9-C10-C11-N12 63°; C10-C11-N12-H28 172°, 1.30

**CN(C)[C@]1(C#CC=O)C[C@@H](CN)[C@@H](Cl)C1**

1: C1-N2-C4-C5 57°; C9-C10-C11-N12 176°; C10-C11-N12-H28 -78°, 0.00
2: C1-N2-C4-C5 -65°; C9-C10-C11-N12 -177°; C10-C11-N12-H28 75°, 0.66
3: C1-N2-C4-C5 -68°; C9-C10-C11-N12 58°; C10-C11-N12-H28 -159°, 0.83
4: C1-N2-C4-C5 -65°; C9-C10-C11-N12 -66°; C10-C11-N12-H28 70°, 1.44

**O=Cc1nccc(C2CC2)n1**

1: O1-C2-C3-N4 -179°; C6-C7-C8-C9 -145°, 0.00
2: O1-C2-C3-N4 0°; C6-C7-C8-C9 35°, 2.38